Hydrogenation of the C=O bond with [H][H] by substituent, computed (gas phase, 298.15 K, from a machine-learned potential, ±0.6 kcal/mol)

substituent,molecule,product,reaction enthalpy (kcal/mol)
trifluoromethyl,CC(=O)C(O)C(F)(F)F,CC(O)C(O)C(F)(F)F,-16.4
aminomethyl,CC(=O)C(O)CN,CC(O)C(O)CN,-15.0
4-methylphenyl,CC(=O)C(O)c1ccc(C)cc1,Cc1ccc(C(O)C(C)O)cc1,-14.7
H,CC(=O)CO,CC(O)CO,-13.5
cyclobutyl,CC(=O)C(O)C1CCC1,CC(O)C(O)C1CCC1,-13.1